Conformers, calculated (gas phase, atoms numbered as in the SMILES, hydrogens last, ±0.1 kcal/mol)

N#C[C@@H]1CC[C@@H]2CCC[C@]2(S(=O)(=O)c2nc[nH]n2)C1

| conformer | shape | relative energy (kcal/mol) |
| --- | --- | --- |
| 1 | C9-C10-S11-O12 49°; C10-S11-C14-N15 78°; C2 on C3 equatorial; C7 on C6 axial; C9 on C10 equatorial; S11 on C10 axial | 0.00 |
| 2 | C9-C10-S11-O12 -178°; C10-S11-C14-N15 78°; C2 on C3 equatorial; C7 on C6 axial; C9 on C10 equatorial; S11 on C10 axial | 0.08 |
| 3 | C9-C10-S11-O12 170°; C10-S11-C14-N15 85°; C2 on C3 equatorial; C7 on C6 axial; C9 on C10 equatorial; S11 on C10 axial | 1.01 |
| 4 | C9-C10-S11-O12 -173°; C10-S11-C14-N15 176°; C2 on C3 equatorial; C7 on C6 axial; C9 on C10 equatorial; S11 on C10 axial | 1.84 |
| 5 | C9-C10-S11-O12 -179°; C10-S11-C14-N15 -162°; C2 on C3 equatorial; C7 on C6 axial; C9 on C10 equatorial; S11 on C10 axial | 1.84 |

C#C[C@@H]1CCC[C@H]1C=O

| conformer | shape | relative energy (kcal/mol) |
| --- | --- | --- |
| 1 | C6-C7-C8-O9 119° | 0.00 |
| 2 | C6-C7-C8-O9 -3° | 0.19 |
| 3 | C6-C7-C8-O9 -115° | 0.77 |
| 4 | C6-C7-C8-O9 -4° | 1.06 |